## Conformers (calculated, gas phase, atoms numbered as in the SMILES, hydrogens last, ±0.1 kcal/mol)

### CN(O)C1(N(N)[C@H](/C=N/O)C(O)O)CCCCC1

{"conformer": "1", "shape": "C1-N2-O3-H22 176°; C1-N2-C4-N5 164°; N2-C4-N5-N6 58°; C4-N5-N6-H23 -117°; C4-N5-C7-C8 -161°; N2 on C4 equatorial; N5 on C4 axial; hydrogen bond N6-H···O12 1.96 Å; hydrogen bond O13-H···N9 2.12 Å", "relative_energy_kcal_per_mol": 0.00}
{"conformer": "2", "shape": "C1-N2-O3-H22 -178°; C1-N2-C4-N5 -161°; N2-C4-N5-N6 -57°; C4-N5-N6-H23 -137°; C4-N5-C7-C8 -69°; N2 on C4 equatorial; N5 on C4 axial; hydrogen bond N6-H···N9 2.17 Å", "relative_energy_kcal_per_mol": 0.12}
{"conformer": "3", "shape": "C1-N2-O3-H22 134°; C1-N2-C4-N5 -175°; N2-C4-N5-N6 -84°; C4-N5-N6-H23 -72°; C4-N5-C7-C8 -95°; hydrogen bond O3-H···N9 1.82 Å; hydrogen bond N6-H···O3 2.29 Å", "relative_energy_kcal_per_mol": 0.19}
{"conformer": "4", "shape": "C1-N2-O3-H22 134°; C1-N2-C4-N5 -91°; N2-C4-N5-N6 -63°; C4-N5-N6-H23 -168°; C4-N5-C7-C8 -90°; N2 on C4 equatorial; N5 on C4 axial; hydrogen bond N6-H···O12 2.12 Å; hydrogen bond O13-H···N9 2.08 Å", "relative_energy_kcal_per_mol": 3.04}
{"conformer": "5", "shape": "C1-N2-O3-H22 -122°; C1-N2-C4-N5 67°; N2-C4-N5-N6 -84°; C4-N5-N6-H23 108°; C4-N5-C7-C8 70°; N2 on C4 equatorial; N5 on C4 axial; hydrogen bond O13-H···N9 2.09 Å", "relative_energy_kcal_per_mol": 5.97}

### CN(O)C1(N(N)[C@H](/C=N\O)C(O)O)CCCCC1

{"conformer": "1", "shape": "C1-N2-O3-H22 134°; C1-N2-C4-N5 -156°; N2-C4-N5-N6 62°; C4-N5-N6-H23 76°; C4-N5-C7-C8 -52°; N2 on C4 equatorial; N5 on C4 axial; hydrogen bond O3-H···O10 2.11 Å", "relative_energy_kcal_per_mol": 0.00}
{"conformer": "2", "shape": "C1-N2-O3-H22 -175°; C1-N2-C4-N5 -169°; N2-C4-N5-N6 -72°; C4-N5-N6-H23 -82°; C4-N5-C7-C8 -89°; N2 on C4 equatorial; N5 on C4 axial; hydrogen bond N6-H···O10 2.06 Å", "relative_energy_kcal_per_mol": 2.95}
{"conformer": "3", "shape": "C1-N2-O3-H22 76°; C1-N2-C4-N5 -45°; N2-C4-N5-N6 -61°; C4-N5-N6-H23 -98°; C4-N5-C7-C8 36°; N2 on C4 axial; N5 on C4 equatorial; hydrogen bond N6-H···O10 2.22 Å", "relative_energy_kcal_per_mol": 3.61}
{"conformer": "4", "shape": "C1-N2-O3-H22 122°; C1-N2-C4-N5 45°; N2-C4-N5-N6 -77°; C4-N5-N6-H23 -141°; C4-N5-C7-C8 -178°; N2 on C4 equatorial; N5 on C4 axial; hydrogen bond O13-H···O3 1.76 Å", "relative_energy_kcal_per_mol": 8.43}
{"conformer": "5", "shape": "C1-N2-O3-H22 117°; C1-N2-C4-N5 -65°; N2-C4-N5-N6 145°; C4-N5-N6-H23 -146°; C4-N5-C7-C8 -172°; N2 on C4 equatorial; N5 on C4 axial; hydrogen bond N6-H···O10 2.28 Å; hydrogen bond O13-H···O10 1.91 Å", "relative_energy_kcal_per_mol": 9.74}

### C[S@](=O)/C=C\[C@@H](O)c1ccc([N+](=O)[O-])cc1

{"conformer": "1", "shape": "C1-S2-C4-C5 85°; C4-C5-C6-O7 -20°; C5-C6-O7-H23 59°; C5-C6-C8-C9 -72°; C10-C11-N12-O13 -178°; hydrogen bond O7-H···O3 1.74 Å", "relative_energy_kcal_per_mol": 0.00}
{"conformer": "2", "shape": "C1-S2-C4-C5 135°; C4-C5-C6-O7 37°; C5-C6-O7-H23 -72°; C5-C6-C8-C9 -110°; C10-C11-N12-O13 -178°; hydrogen bond O7-H···O3 1.78 Å", "relative_energy_kcal_per_mol": 1.32}
{"conformer": "3", "shape": "C1-S2-C4-C5 149°; C4-C5-C6-O7 22°; C5-C6-O7-H23 -68°; C5-C6-C8-C9 73°; C10-C11-N12-O13 -179°; hydrogen bond O7-H···O3 1.78 Å", "relative_energy_kcal_per_mol": 1.42}
{"conformer": "4", "shape": "C1-S2-C4-C5 153°; C4-C5-C6-O7 -73°; C5-C6-O7-H23 61°; C5-C6-C8-C9 -134°; C10-C11-N12-O13 -178°; hydrogen bond O7-H···O3 1.83 Å", "relative_energy_kcal_per_mol": 1.62}

### O=C1[C@H](B(O)O)CC[C@H]1[SiH3]

{"conformer": "1", "shape": "C2-C3-B4-O5 -155°; C3-B4-O5-H12 -179°; C3-B4-O6-H13 -5°; hydrogen bond O6-H···O1 1.94 Å", "relative_energy_kcal_per_mol": 0.00}
{"conformer": "2", "shape": "C2-C3-B4-O5 -143°; C3-B4-O5-H12 -178°; C3-B4-O6-H13 -5°; hydrogen bond O6-H···O1 2.03 Å", "relative_energy_kcal_per_mol": 0.10}
{"conformer": "3", "shape": "C2-C3-B4-O5 27°; C3-B4-O5-H12 -4°; C3-B4-O6-H13 1°; hydrogen bond O5-H···O1 1.95 Å", "relative_energy_kcal_per_mol": 2.96}
{"conformer": "4", "shape": "C2-C3-B4-O5 -73°; C3-B4-O5-H12 177°; C3-B4-O6-H13 -176°", "relative_energy_kcal_per_mol": 7.50}